Calculated conformers of CN[C@@H]1C[C@@](Cl)(NO)S[C@]1(C#N)[C@@H](O)c1cccnc1NN (isolated molecules, atoms numbered as in the SMILES, hydrogens last, machine-learned potential, ±0.1 kcal/mol)

| conformer | shape | ΔE (kcal/mol) |
| --- | --- | --- |
| 1 | C1-N2-C3-C4 -70°; C4-C5-N7-O8 -65°; C5-N7-O8-H31 126°; S9-C10-C13-O14 55°; C10-C13-O14-H33 178°; hydrogen bond N21-H···N2 1.93 Å | 0.00 |
| 2 | C1-N2-C3-C4 -65°; C4-C5-N7-O8 177°; C5-N7-O8-H31 -108°; S9-C10-C13-O14 -86°; C10-C13-O14-H33 -61°; hydrogen bond O14-H···N2 1.96 Å; hydrogen bond N21-H···O14 1.96 Å | 3.56 |
| 3 | C1-N2-C3-C4 -72°; C4-C5-N7-O8 -50°; C5-N7-O8-H31 -111°; S9-C10-C13-O14 167°; C10-C13-O14-H33 111°; hydrogen bond N21-H···N2 1.89 Å | 4.20 |
| 4 | C1-N2-C3-C4 -155°; C4-C5-N7-O8 -49°; C5-N7-O8-H31 -112°; S9-C10-C13-O14 -56°; C10-C13-O14-H33 72°; hydrogen bond N21-H···O14 2.17 Å | 5.02 |
| 5 | C1-N2-C3-C4 22°; C4-C5-N7-O8 -50°; C5-N7-O8-H31 -110°; S9-C10-C13-O14 -64°; C10-C13-O14-H33 102° | 5.41 |